Enthalpies of isomers of C3H5N3 (computed, gas phase, 298.15 K, ±1.2 kJ/mol)

isomer: ΔH relative to the lowest isomer listed (kJ/mol)
Nc1ncc[nH]1: 0
Cc1cn[nH]n1: 81
N#CC(=N)CN: 91
C=CCN=[N+]=[N-]: 246